Computed vibrations (gas phase, harmonic):

Cn1cnc(/N=C(\F)c2n[nH]nc2C(F)F)n1, C7H6F3N7:

Harmonic vibrations (cm^-1): 13, 26, 42, 62, 72, 106, 144, 162, 180, 226, 244, 267, 310, 343, 397, 447, 456, 541, 583, 603, 648, 678, 689, 727, 766, 777, 797, 830, 864, 873, 1003, 1027, 1058, 1081, 1093, 1110, 1148, 1158, 1211, 1216, 1239, 1294, 1345, 1352, 1368, 1392, 1426, 1453, 1460, 1465, 1488, 1491, 1529, 1551, 1561, 1578, 1763, 3069, 3148, 3154, 3165, 3262, 3670
Zero-point energy: 407.9 kJ/mol
Entropy at 298.15 K (vibrations below 60 cm^-1 counted as 60): 517.5 J/(mol K)
Rotational constants (GHz): 0.878, 0.258, 0.207

Cn1cnc(/N=C/c2ccccc2OC(F)(F)F)n1, C11H9F3N4O:

Harmonic vibrations (cm^-1): 21, 30, 41, 58, 80, 98, 109, 112, 193, 199, 213, 219, 302, 321, 353, 388, 411, 478, 498, 520, 547, 566, 594, 639, 640, 644, 682, 708, 746, 776, 782, 807, 846, 865, 886, 896, 939, 981, 1009, 1019, 1026, 1055, 1056, 1086, 1119, 1159, 1172, 1208, 1215, 1237, 1254, 1262, 1304, 1309, 1322, 1342, 1353, 1385, 1456, 1461, 1487, 1490, 1493, 1526, 1536, 1563, 1624, 1654, 1668, 3066, 3130, 3151, 3162, 3192, 3205, 3215, 3224, 3258
Zero-point energy: 524.2 kJ/mol
Entropy at 298.15 K (vibrations below 60 cm^-1 counted as 60): 546.9 J/(mol K)
Rotational constants (GHz): 0.641, 0.198, 0.157